## Conformers, computed (isolated molecules, atoms numbered as in the SMILES, hydrogens last, machine-learned potential, ±0.1 kcal/mol)

### O=C(SC[C@H](O)[C@H]1CCCCN1)c1nnns1

{"conformer": "1", "shape": "O1-C2-S3-C4 0°; C2-S3-C4-C5 173°; S3-C4-C5-O6 -178°; C4-C5-O6-H21 -158°; C4-C5-C7-C8 54°; C5 on C7 equatorial; hydrogen bond O6-H···N12 2.14 Å", "delta_e_kcal_per_mol": 0.00}
{"conformer": "2", "shape": "O1-C2-S3-C4 1°; C2-S3-C4-C5 -81°; S3-C4-C5-O6 -66°; C4-C5-O6-H21 161°; C4-C5-C7-C8 -66°; C5 on C7 equatorial", "delta_e_kcal_per_mol": 0.07}
{"conformer": "3", "shape": "O1-C2-S3-C4 -1°; C2-S3-C4-C5 104°; S3-C4-C5-O6 59°; C4-C5-O6-H21 175°; C4-C5-C7-C8 177°; C5 on C7 equatorial; hydrogen bond N12-H···O1 2.19 Å", "delta_e_kcal_per_mol": 0.17}
{"conformer": "4", "shape": "O1-C2-S3-C4 22°; C2-S3-C4-C5 94°; S3-C4-C5-O6 52°; C4-C5-O6-H21 -47°; C4-C5-C7-C8 -59°; C5 on C7 equatorial", "delta_e_kcal_per_mol": 1.46}
{"conformer": "5", "shape": "O1-C2-S3-C4 -1°; C2-S3-C4-C5 -81°; S3-C4-C5-O6 -63°; C4-C5-O6-H21 70°; C4-C5-C7-C8 73°; C5 on C7 equatorial", "delta_e_kcal_per_mol": 2.84}

### O=C(SC[C@H](O)[C@@H]1CCCCN1)c1nnns1

{"conformer": "1", "shape": "O1-C2-S3-C4 0°; C2-S3-C4-C5 113°; S3-C4-C5-O6 60°; C4-C5-O6-H21 -154°; C4-C5-C7-C8 -66°; C5 on C7 equatorial; hydrogen bond O6-H···N12 2.07 Å", "delta_e_kcal_per_mol": 0.00}
{"conformer": "2", "shape": "O1-C2-S3-C4 1°; C2-S3-C4-C5 -85°; S3-C4-C5-O6 -64°; C4-C5-O6-H21 -155°; C4-C5-C7-C8 -65°; C5 on C7 equatorial; hydrogen bond O6-H···N12 2.09 Å", "delta_e_kcal_per_mol": 0.78}
{"conformer": "3", "shape": "O1-C2-S3-C4 0°; C2-S3-C4-C5 101°; S3-C4-C5-O6 63°; C4-C5-O6-H21 -112°; C4-C5-C7-C8 -152°; C5 on C7 equatorial; hydrogen bond O6-H···N12 2.02 Å", "delta_e_kcal_per_mol": 1.42}
{"conformer": "4", "shape": "O1-C2-S3-C4 1°; C2-S3-C4-C5 178°; S3-C4-C5-O6 -150°; C4-C5-O6-H21 -157°; C4-C5-C7-C8 -62°; C5 on C7 equatorial; hydrogen bond O6-H···N12 2.11 Å", "delta_e_kcal_per_mol": 3.04}
{"conformer": "5", "shape": "O1-C2-S3-C4 0°; C2-S3-C4-C5 79°; S3-C4-C5-O6 -172°; C4-C5-O6-H21 -49°; C4-C5-C7-C8 -166°; C5 on C7 equatorial", "delta_e_kcal_per_mol": 3.24}

### O=C(SCCCO)c1nc2cc(OC(F)(F)F)ccc2[nH]1

{"conformer": "1", "shape": "O1-C2-S3-C4 1°; C2-S3-C4-C5 -95°; S3-C4-C5-C6 68°; C4-C5-C6-O7 62°; C5-C6-O7-H28 -79°; hydrogen bond O7-H···O1 1.97 Å", "delta_e_kcal_per_mol": 0.00}
{"conformer": "2", "shape": "O1-C2-S3-C4 -1°; C2-S3-C4-C5 -78°; S3-C4-C5-C6 -176°; C4-C5-C6-O7 61°; C5-C6-O7-H28 69°", "delta_e_kcal_per_mol": 2.29}
{"conformer": "3", "shape": "O1-C2-S3-C4 -2°; C2-S3-C4-C5 -78°; S3-C4-C5-C6 -178°; C4-C5-C6-O7 61°; C5-C6-O7-H28 70°", "delta_e_kcal_per_mol": 2.99}
{"conformer": "4", "shape": "O1-C2-S3-C4 1°; C2-S3-C4-C5 81°; S3-C4-C5-C6 68°; C4-C5-C6-O7 178°; C5-C6-O7-H28 65°", "delta_e_kcal_per_mol": 3.86}
{"conformer": "5", "shape": "O1-C2-S3-C4 -1°; C2-S3-C4-C5 -79°; S3-C4-C5-C6 -58°; C4-C5-C6-O7 -57°; C5-C6-O7-H28 103°", "delta_e_kcal_per_mol": 3.98}